## Enthalpies of homolysis, calculated (isolated molecules, 298.15 K, ±0.5 kcal/mol)

### Clc1ccc2ccc(C3CC3)nc2c1

bond: radicals formed; enthalpy of homolysis (kcal/mol)
- C-Cl: [Cl] + [c]1ccc2ccc(C3CC3)nc2c1; 96.8
- C-H: Clc1ccc2ccc([C]3CC3)nc2c1 + [H]; 100.9
- C-H: Clc1ccc2ccc(C3[CH]C3)nc2c1 + [H]; 110.0
- C-C: Clc1ccc2cc[c]nc2c1 + [CH]1CC1; 110.5
- C-H: Clc1ccc2[c]cc(C3CC3)nc2c1 + [H]; 112.4
- C-H: Clc1c[c]c2ccc(C3CC3)nc2c1 + [H]; 113.0
- C-H: Clc1ccc2c[c]c(C3CC3)nc2c1 + [H]; 113.2
- C-H: Clc1[c]cc2ccc(C3CC3)nc2c1 + [H]; 114.8
- C-H: Clc1[c]c2nc(C3CC3)ccc2cc1 + [H]; 116.5

### CN(C)C1COC(=O)C1CCO

- C-N: C[N]C + O=C1OC[CH]C1CCO; 79.5
- C-N: [CH3] + C[N]C1COC(=O)C1CCO; 79.8
- C-C: CN(C)C1[CH]C(=O)OC1 + [CH2]CO; 88.5
- C-H: CN(C)C1COC(=O)[C]1CCO + [H]; 89.9
- C-C: [CH2]C1C(=O)OCC1N(C)C + [CH2]O; 90.0
- C-H: CN(C)[C]1COC(=O)C1CCO + [H]; 92.5
- C-H: CN(C)C1COC(=O)C1C[CH]O + [H]; 93.1
- C-H: [CH2]N(C)C1COC(=O)C1CCO + [H]; 93.5
- C-H: CN(C)C1[CH]OC(=O)C1CCO + [H]; 96.3
- C-O: [CH2]CC1C(=O)OCC1N(C)C + [OH]; 97.1
- C-H: CN(C)C1COC(=O)C1[CH]CO + [H]; 99.0
- O-H: CN(C)C1COC(=O)C1CC[O] + [H]; 106.6

### O=C(O)CS(=O)(=O)NCF

- C-S: [CH2]C(=O)O + O=[S](=O)NCF; 69.7
- N-S: O=C(O)C[S](=O)=O + [NH]CF; 78.3
- C-C: O=[C]O + [CH2]S(=O)(=O)NCF; 92.8
- C-N: [NH]S(=O)(=O)CC(=O)O + [CH2]F; 98.8
- C-H: O=C(O)[CH]S(=O)(=O)NCF + [H]; 99.4
- C-H: O=C(O)CS(=O)(=O)N[CH]F + [H]; 101.4
- N-H: O=C(O)CS(=O)(=O)[N]CF + [H]; 109.2
- C-O: O=[C]CS(=O)(=O)NCF + [OH]; 110.0
- O-H: [O]C(=O)CS(=O)(=O)NCF + [H]; 112.4
- C-F: [CH2]NS(=O)(=O)CC(=O)O + [F]; 112.8

### C1CCC2NCC2C1

- C-H: C1CCC2CN[C]2C1 + [H]; 93.4
- N-H: C1CCC2[N]CC2C1 + [H]; 94.5
- C-H: [CH]1NC2CCCCC12 + [H]; 95.2
- C-H: [CH]1CCCC2NCC12 + [H]; 97.9
- C-H: [CH]1CCCC2CNC12 + [H]; 98.0
- C-H: [CH]1CCC2CNC2C1 + [H]; 98.2
- C-H: [CH]1CCC2NCC2C1 + [H]; 99.4
- C-H: C1CCC2NC[C]2C1 + [H]; 100.0

### C#CCCOC=CCC(C)=O

- C-O: C#CC[CH2] + CC(=O)CC=C[O]; 63.1
- C-C: C#CCCOC=C[CH2] + C[C]=O; 68.2
- C-C: C#C[CH2] + [CH2]OC=CCC(C)=O; 77.1
- C-H: C#CCCOC=C[CH]C(C)=O + [H]; 79.0
- C-C: C#CCCOC=CC[C]=O + [CH3]; 84.3
- C-H: C#C[CH]COC=CCC(C)=O + [H]; 90.6
- C-C: [CH]=COCCC#C + [CH2]C(C)=O; 95.8
- C-H: C#CCCOC=CCC([CH2])=O + [H]; 96.5
- C-H: C#CC[CH]OC=CCC(C)=O + [H]; 97.7
- C-O: C#CCC[O] + [CH]=CCC(C)=O; 100.4
- C-H: C#CCCO[C]=CCC(C)=O + [H]; 109.4
- C-H: C#CCCOC=[C]CC(C)=O + [H]; 110.5
- C-C: [C]#C + [CH2]COC=CCC(C)=O; 125.7
- C-H: [C]#CCCOC=CCC(C)=O + [H]; 133.4

### COCOCCCl

- C-O: [CH3] + [O]COCCCl; 83.6
- C-O: COC[O] + [CH2]CCl; 84.4
- C-Cl: [CH2]COCOC + [Cl]; 84.8
- C-C: [CH2]OCOC + [CH2]Cl; 85.9
- C-O: [CH2]OC + [O]CCCl; 88.9
- C-O: C[O] + [CH2]OCCCl; 89.2
- C-H: COCO[CH]CCl + [H]; 92.9
- C-H: CO[CH]OCCCl + [H]; 97.2
- C-H: [CH2]OCOCCCl + [H]; 97.6
- C-H: COCOC[CH]Cl + [H]; 98.3

### O=CC1CCCC1O

- C-C: [CH]=O + OC1[CH]CCC1; 82.1
- C-H: O=C[C]1CCCC1O + [H]; 86.6
- C-H: O=[C]C1CCCC1O + [H]; 89.7
- C-H: O=CC1CCC[C]1O + [H]; 93.3
- C-O: O=CC1[CH]CCC1 + [OH]; 94.2
- C-H: O=CC1C[CH]CC1O + [H]; 96.9
- C-H: O=CC1[CH]CCC1O + [H]; 97.0
- C-H: O=CC1CC[CH]C1O + [H]; 98.3
- O-H: [O]C1CCCC1C=O + [H]; 106.2